Conformers, calculated (gas phase, atoms numbered as in the SMILES, hydrogens last, ±0.1 kcal/mol):

**Cc1cccc(C(=O)C[C@@H](F)[C@@](N)(CC#N)c2nnsn2)c1**

conformer: shape | energy above the lowest (kcal/mol)
1: C5-C6-C7-O8 179°; C6-C7-C9-C10 -177°; C7-C9-C10-F11 148°; C9-C10-C12-N13 -56°; C10-C12-N13-H32 179° | 0.00
2: C5-C6-C7-O8 177°; C6-C7-C9-C10 -180°; C7-C9-C10-F11 149°; C9-C10-C12-N13 -59°; C10-C12-N13-H32 -179° | 1.16
3: C5-C6-C7-O8 -5°; C6-C7-C9-C10 -166°; C7-C9-C10-F11 74°; C9-C10-C12-N13 -51°; C10-C12-N13-H32 -177° | 1.34
4: C5-C6-C7-O8 15°; C6-C7-C9-C10 65°; C7-C9-C10-F11 54°; C9-C10-C12-N13 -64°; C10-C12-N13-H32 -51° | 1.57
5: C5-C6-C7-O8 7°; C6-C7-C9-C10 71°; C7-C9-C10-F11 69°; C9-C10-C12-N13 64°; C10-C12-N13-H32 160° | 1.75

**CS(=O)(=O)c1cc(C#N)cc(C(=O)O)n1**

1: C1-S2-C5-C6 -121°; C10-C11-C12-O13 3°; C11-C12-O14-H21 1°; hydrogen bond O14-H···N15 2.04 Å | 0.00
2: C1-S2-C5-C6 -137°; C10-C11-C12-O13 -3°; C11-C12-O14-H21 180° | 1.13
3: C1-S2-C5-C6 -180°; C10-C11-C12-O13 0°; C11-C12-O14-H21 -180° | 1.76

**C#CC/C=C/O[C@@H](C=C)S(C)(=O)=O**

1: C2-C3-C4-C5 -1°; C4-C5-O6-C7 -164°; C5-O6-C7-C8 154°; O6-C7-C8-C9 -1°; O6-C7-S10-C11 -57° | 0.00
2: C2-C3-C4-C5 0°; C4-C5-O6-C7 17°; C5-O6-C7-C8 143°; O6-C7-C8-C9 -2°; O6-C7-S10-C11 -55° | 0.32
3: C2-C3-C4-C5 122°; C4-C5-O6-C7 177°; C5-O6-C7-C8 159°; O6-C7-C8-C9 -2°; O6-C7-S10-C11 -54° | 0.42
4: C2-C3-C4-C5 122°; C4-C5-O6-C7 -10°; C5-O6-C7-C8 88°; O6-C7-C8-C9 1°; O6-C7-S10-C11 -56° | 0.88
5: C2-C3-C4-C5 -2°; C4-C5-O6-C7 178°; C5-O6-C7-C8 86°; O6-C7-C8-C9 1°; O6-C7-S10-C11 -55° | 1.25

**N#C[C@@]12CCCC[C@@H]1COC2**

1: C2 on C3 axial; C11 on C3 equatorial; C9 on C8 axial | 0.00
2: C2 on C3 equatorial; C11 on C3 axial; C9 on C8 equatorial | 1.20
3: differs in other angles | 2.82